**Reaction energies (calculated, gas phase, 298.15 K, ±3 kJ/mol)**

reaction,type,reaction enthalpy (kJ/mol)
COC1CCN(OC)CC1 + ClCl -> CON1CCC(Cl)(OC)CC1 + Cl,chlorination of a saturated carbon,-148.1
COC1CCN(OC)CC1 + ClCl -> COC1CCN(OCCl)CC1 + Cl,chlorination of a saturated carbon,-137.3
[N-]=[N+]=NC(=O)c1ccc(C(=O)O)cc1 + CO -> COC(=O)c1ccc(C(=O)N=[N+]=[N-])cc1 + O,esterification with methanol,-21.7
[N-]=[N+]=NC(=O)c1ccc(C(=O)O)cc1 -> O=C=Nc1ccc(C(=O)O)cc1 + N#N,rearrangement of the acyl azide to the isocyanate,-233.4
CCc1cccc2ccc(C(C)C)cc12 + C -> CC + CCc1ccc2cccc(CC)c2c1,exchange of groups with methane,16.4
CCc1cccc2ccc(C(C)C)cc12 + C -> CCC + CCc1cccc2ccc(C)cc12,exchange of groups with methane,16.2
CC(C)(C)c1ccc([N+](=O)[O-])nc1 + O[N+](=O)[O-] -> CC(C)(C)c1cnc([N+](=O)[O-])c([N+](=O)[O-])c1 + O,nitration of the aromatic ring with nitric acid,-82.6
CC(C)(C)c1ccc([N+](=O)[O-])nc1 + ClCl -> CC(C)(CCl)c1ccc([N+](=O)[O-])nc1 + Cl,chlorination of a saturated carbon,-116.5
CC(=O)c1cnc(S)nc1 + NO -> CC(=NO)c1cnc(S)nc1 + O,oxime formation,-44.0
CC(=O)c1cnc(S)nc1 + ClCl -> CC(=O)c1cnc(S)nc1Cl + Cl,chlorination of the aromatic ring,-113.6